Computed reaction enthalpies from bond strengths (isolated molecules, 298.15 K, bond dissociation enthalpies in kJ/mol, ±3 kJ/mol):

COC(=O)C1CN(C(C)=O)CCO1 + S → CC(=O)N1CCOC(S)C1 + COC=O: ΔH 25.8 kJ/mol
  broken: C-C in COC(=O)C1CN(C(C)=O)CCO1 371.1, S-H in S 380.5
  formed: C-S in CC(=O)N1CCOC(S)C1 309.9, C-H in COC=O 415.9

Cc1ccc(-c2ccc(OC(F)(F)F)o2)cc1 + CCl → Cc1ccc(OC(F)(F)F)o1 + Cc1ccc(Cl)cc1: ΔH 8.9 kJ/mol
  broken: C-C in Cc1ccc(-c2ccc(OC(F)(F)F)o2)cc1 539.5, C-Cl in CCl 349.7
  formed: C-C in Cc1ccc(OC(F)(F)F)o1 473.5, C-Cl in Cc1ccc(Cl)cc1 406.8